Enthalpies of isomers of C7H11NO3, calculated (isolated molecules, 298.15 K, ±0.9 kJ/mol):

isomer: enthalpy above the lowest of these (kJ/mol)
C=C[C@@H](O)C[C@@H](C=C)[N+](=O)[O-]: 0
C=C[C@@H](O)C[C@H](C=C)[N+](=O)[O-]: 2